## Computed conformers of CC(C)[C@H]1CCCC[C@@H]1CN (isolated molecules, atoms numbered as in the SMILES, hydrogens last, ±0.4 kJ/mol)

conformer	shape	energy above the lowest (kJ/mol)
1	C1-C2-C4-C5 -65°; C8-C9-C10-N11 -70°; C9-C10-N11-H31 68°; C2 on C4 equatorial; C10 on C9 equatorial	0.0
2	C1-C2-C4-C5 58°; C8-C9-C10-N11 57°; C9-C10-N11-H31 -74°; C2 on C4 equatorial; C10 on C9 equatorial	1.0
3	C1-C2-C4-C5 -57°; C8-C9-C10-N11 149°; C9-C10-N11-H31 -66°; C2 on C4 equatorial; C10 on C9 equatorial	5.9
4	C1-C2-C4-C5 -84°; C8-C9-C10-N11 59°; C9-C10-N11-H31 -177°; C2 on C4 equatorial; C10 on C9 equatorial	11.4
5	C1-C2-C4-C5 -49°; C8-C9-C10-N11 69°; C9-C10-N11-H31 68°	19.5